**Isomers, calculated (isolated molecules, 298.15 K)**

**C13H24N2O (±0.3 kcal/mol)**

| isomer | relative enthalpy (kcal/mol) |
| --- | --- |
| C[C@@H]1C[C@@]2(C(N)=O)CCC[C@H]2C[C@H]1N(C)C | 0.0 |
| C[C@@H]1C[C@]2(C(N)=O)CCC[C@@H]2C[C@@H]1N(C)C | 3.2 |
| C[C@@H]1C[C@@]2(C(N)=O)CCC[C@@H]2C[C@@H]1N(C)C | 4.4 |
| C[C@@H]1C[C@@]2(C(N)=O)CCC[C@@H]2C[C@H]1N(C)C | 4.8 |

**C13H16O (±0.6 kcal/mol)**

| isomer | relative enthalpy (kcal/mol) |
| --- | --- |
| C=CCCc1cccc(CC(C)=O)c1 | 0.0 |
| COc1ccc([C@@H]2C=CCCC2)cc1 | 5.5 |
| C=C[C@@H](CC=O)CCc1ccccc1 | 7.7 |
| C=C[C@@H](O)C[C@H](C=C)c1ccccc1 | 18.3 |
| OCC/C=C/c1cccc(C2CC2)c1 | 21.5 |
| C=CC[C@@H]1C=CCC[C@H]1c1ccco1 | 23.4 |
| CC(C)c1cccc(/C=C/[C@@H]2CO2)c1 | 23.6 |
| CC[C@@H]1C[C@H]1/C=C\Oc1ccccc1 | 27.5 |

**C12H11F3OSi (±0.7 kcal/mol)**

| isomer | relative enthalpy (kcal/mol) |
| --- | --- |
| C=C/C=C(\[SiH3])C(=O)c1ccc(C(F)(F)F)cc1 | 0.0 |
| C=C/C=C(/C(=O)[SiH3])c1ccc(C(F)(F)F)cc1 | 6.9 |

**C7H10O3 (±0.2 kcal/mol)**

| isomer | relative enthalpy (kcal/mol) |
| --- | --- |
| COC(=O)C/C=C/CC=O | 0.0 |
| COC(=O)C/C=C\CC=O | 0.6 |

**C6H11NO (±0.18 kcal/mol)**

| isomer | relative enthalpy (kcal/mol) |
| --- | --- |
| O/N=C/C1CCCC1 | 0.0 |
| O/N=C\C1CCCC1 | 0.8 |

**C8H18N2O (±0.2 kcal/mol)**

| isomer | relative enthalpy (kcal/mol) |
| --- | --- |
| CN(C)/C(CC(C)(C)C)=N/O | 0.0 |
| CN(C)/C(CC(C)(C)C)=N\O | 4.3 |